Electron affinities of radicals, calculated (gas phase, 298.15 K, machine-learned potential, ±2 kJ/mol)

radical: anion; electron affinity (kJ/mol)
- NC(=O)[CH]NS(=O)(=O)CBr: NC(=O)[CH-]NS(=O)(=O)CBr; 209
- NC(=O)CNS(=O)(=O)[CH]Br: NC(=O)CNS(=O)(=O)[CH-]Br; 266
- N#C[CH]S(=O)(=O)NCc1ccccc1: N#C[CH-]S(=O)(=O)NCc1ccccc1; 306
- [NH]C(=O)CNS(=O)(=O)CBr: [NH-]C(=O)CNS(=O)(=O)CBr; 356
- N#CCS(=O)(=O)[N]Cc1ccccc1: N#CCS(=O)(=O)[N-]Cc1ccccc1; 358
- NC(=O)C[N]S(=O)(=O)CBr: NC(=O)C[N-]S(=O)(=O)CBr; 364